Calculated reaction enthalpies from bond strengths (isolated molecules, 298.15 K, bond dissociation enthalpies in kcal/mol, machine-learned potential, ±0.5 kcal/mol)

CCCCc1cccc(S)c1 + hydrogen ([H][H]) -> thiophenol (Sc1ccccc1) + butane (CCCC)
Broken: C-C in CCCCc1cccc(S)c1 102.9, H-H in hydrogen ([H][H]) 104.1
Formed: C-H in thiophenol (Sc1ccccc1) 112.6, C-H in butane (CCCC) 101.3
ΔH = 207.0 - 213.9 = -6.9 kcal/mol